## Conformers (computed, isolated molecules, atoms numbered as in the SMILES, hydrogens last, ±0.4 kJ/mol)

### C[C@H](CC(F)F)n1cnc(Cl)c1

| conformer | shape | ΔE (kJ/mol) |
| --- | --- | --- |
| 1 | C1-C2-C3-C4 179°; C2-C3-C4-F5 -60°; C1-C2-N7-C8 -123° | 0.00 |
| 2 | C1-C2-C3-C4 180°; C2-C3-C4-F5 -176°; C1-C2-N7-C8 53° | 3.00 |
| 3 | C1-C2-C3-C4 62°; C2-C3-C4-F5 175°; C1-C2-N7-C8 -120° | 7.02 |
| 4 | C1-C2-C3-C4 166°; C2-C3-C4-F5 64°; C1-C2-N7-C8 -123° | 8.84 |
| 5 | C1-C2-C3-C4 -74°; C2-C3-C4-F5 62°; C1-C2-N7-C8 -142° | 8.96 |

### CCO[C@H]1OCC[C@H]2c3ccccc3[C@H](OC)N[C@@H]12

| conformer | shape | ΔE (kJ/mol) |
| --- | --- | --- |
| 1 | C1-C2-O3-C4 177°; C2-O3-C4-O5 66°; C14-C15-O16-C17 175°; O3 on C4 equatorial; C9 on C8 equatorial; N18 on C19 axial | 0.00 |
| 2 | C1-C2-O3-C4 64°; C2-O3-C4-O5 58°; C14-C15-O16-C17 175°; O3 on C4 equatorial; C9 on C8 equatorial; N18 on C19 axial | 4.91 |
| 3 | C1-C2-O3-C4 173°; C2-O3-C4-O5 63°; C14-C15-O16-C17 -67°; O3 on C4 equatorial; C9 on C8 equatorial; N18 on C19 axial | 7.97 |
| 4 | C1-C2-O3-C4 87°; C2-O3-C4-O5 73°; C14-C15-O16-C17 172°; O3 on C4 equatorial; C9 on C8 equatorial; N18 on C19 axial | 15.64 |
| 5 | C1-C2-O3-C4 175°; C2-O3-C4-O5 68°; C14-C15-O16-C17 -73°; O3 on C4 equatorial; C9 on C8 equatorial; N18 on C19 axial | 16.66 |

### CCO[C@H]1OCC[C@H]2c3ccccc3[C@@H](OC)N[C@@H]12

| conformer | shape | ΔE (kJ/mol) |
| --- | --- | --- |
| 1 | C1-C2-O3-C4 77°; C2-O3-C4-O5 64°; C14-C15-O16-C17 64°; O3 on C4 equatorial; C9 on C8 equatorial; N18 on C19 axial | 0.00 |
| 2 | C1-C2-O3-C4 179°; C2-O3-C4-O5 65°; C14-C15-O16-C17 -174°; O3 on C4 equatorial; C9 on C8 equatorial; N18 on C19 axial | 3.47 |
| 3 | C1-C2-O3-C4 -101°; C2-O3-C4-O5 62°; C14-C15-O16-C17 -173°; O3 on C4 equatorial; C9 on C8 equatorial; N18 on C19 axial | 7.67 |
| 4 | C1-C2-O3-C4 -180°; C2-O3-C4-O5 65°; C14-C15-O16-C17 62° | 7.69 |
| 5 | C1-C2-O3-C4 81°; C2-O3-C4-O5 66°; C14-C15-O16-C17 -173°; O3 on C4 equatorial; C9 on C8 equatorial; N18 on C19 axial | 8.28 |

### C=C[C@H](CC(=O)O)N/C=C\B(O)O

| conformer | shape | ΔE (kJ/mol) |
| --- | --- | --- |
| 1 | C1-C2-C3-C4 125°; C2-C3-C4-C5 167°; C3-C4-C5-O6 -38°; C4-C5-O7-H20 178°; C2-C3-N8-C9 -91°; hydrogen bond N8-H···O12 2.04 Å | 0.00 |
| 2 | C1-C2-C3-C4 -111°; C2-C3-C4-C5 70°; C3-C4-C5-O6 28°; C4-C5-O7-H20 -177°; C2-C3-N8-C9 -73°; hydrogen bond N8-H···O13 2.04 Å | 5.38 |
| 3 | C1-C2-C3-C4 -106°; C2-C3-C4-C5 -64°; C3-C4-C5-O6 0°; C4-C5-O7-H20 179°; C2-C3-N8-C9 -146°; hydrogen bond N8-H···O13 2.06 Å | 7.04 |
| 4 | C1-C2-C3-C4 2°; C2-C3-C4-C5 66°; C3-C4-C5-O6 -129°; C4-C5-O7-H20 180°; C2-C3-N8-C9 60°; hydrogen bond N8-H···O13 2.06 Å | 23.65 |